**Calculated geometry (isolated molecules, Å, at the energy minimum)**

18
C6H7NO4
H -3.5116 2.2632 1.0717
O -1.4589 1.1176 -0.0118
C -1.4147 1.9367 1.0937
C -0.4836 0.2078 -0.2057
O -0.5484 1.8907 1.9137
C 0.6451 -0.1710 0.4358
C 2.5438 -2.8763 -1.1818
H 1.0707 0.2021 1.3434
O -0.6974 -0.4911 -1.3210
N 0.3552 -1.4174 -1.4624
O 2.2354 -1.8914 -0.1923
H 2.6692 -2.4067 -2.1552
C 1.1196 -1.2038 -0.4215
H -2.5634 3.4928 1.9484
H 1.7473 -3.6149 -1.2417
C -2.5964 2.8509 1.0761
H -2.5812 3.4467 0.1662
H 3.4692 -3.3360 -0.8558
SMILES: COc1cc(OC(C)=O)on1

16
C5H7NO2S
O 1.5922 -1.8811 -0.8644
C 0.8231 -3.0788 -0.9344
S -1.7861 1.6122 0.8545
H -1.8658 3.8859 1.4056
C 0.9051 -0.8345 -0.4364
O 1.6174 0.2869 -0.3645
H -0.2477 3.2261 1.7535
H -1.1889 -1.3516 0.0007
N 0.7663 1.3173 0.1031
C -1.0642 3.2506 1.0386
C -0.3975 0.7405 0.2790
H -0.7046 3.6153 0.0813
H 0.4418 -3.3403 0.0523
H -0.0051 -2.9555 -1.6313
C -0.3836 -0.6449 -0.0488
H 1.4977 -3.8482 -1.2888
SMILES: COc1cc(SC)no1